**Calculated effects of one substituent (gas phase, 298.15 K, machine-learned potential, ±2 kJ/mol)**

**Bond dissociation enthalpy**

{"substituent": "dimethylamino", "molecule": "CSCC(O)CN(C)C", "product": "CS[CH]C(O)CN(C)C + [H]", "bond_dissociation_enthalpy_kj_per_mol": 392.2}
{"substituent": "acetoxy", "molecule": "CSCC(O)COC(C)=O", "product": "CS[CH]C(O)COC(C)=O + [H]", "bond_dissociation_enthalpy_kj_per_mol": 392.5}
{"substituent": "methoxy", "molecule": "COCC(O)CSC", "product": "COCC(O)[CH]SC + [H]", "bond_dissociation_enthalpy_kj_per_mol": 392.7}
{"substituent": "nitro", "molecule": "CSCC(O)C[N+](=O)[O-]", "product": "CS[CH]C(O)C[N+](=O)[O-] + [H]", "bond_dissociation_enthalpy_kj_per_mol": 392.7}
{"substituent": "bromo", "molecule": "CSCC(O)CBr", "product": "CS[CH]C(O)CBr + [H]", "bond_dissociation_enthalpy_kj_per_mol": 392.9}
{"substituent": "amino", "molecule": "CSCC(O)CN", "product": "CS[CH]C(O)CN + [H]", "bond_dissociation_enthalpy_kj_per_mol": 393.3}
{"substituent": "fluoro", "molecule": "CSCC(O)CF", "product": "CS[CH]C(O)CF + [H]", "bond_dissociation_enthalpy_kj_per_mol": 393.4}
{"substituent": "methylthio", "molecule": "CSCC(O)CSC", "product": "CS[CH]C(O)CSC + [H]", "bond_dissociation_enthalpy_kj_per_mol": 393.4}
{"substituent": "chloro", "molecule": "CSCC(O)CCl", "product": "CS[CH]C(O)CCl + [H]", "bond_dissociation_enthalpy_kj_per_mol": 393.5}
{"substituent": "hydroxymethyl", "molecule": "CSCC(O)CCO", "product": "CS[CH]C(O)CCO + [H]", "bond_dissociation_enthalpy_kj_per_mol": 393.8}
{"substituent": "acetamido", "molecule": "CSCC(O)CNC(C)=O", "product": "CS[CH]C(O)CNC(C)=O + [H]", "bond_dissociation_enthalpy_kj_per_mol": 394.1}
{"substituent": "methoxycarbonyl", "molecule": "COC(=O)CC(O)CSC", "product": "COC(=O)CC(O)[CH]SC + [H]", "bond_dissociation_enthalpy_kj_per_mol": 394.1}
{"substituent": "formyl", "molecule": "CSCC(O)CC=O", "product": "CS[CH]C(O)CC=O + [H]", "bond_dissociation_enthalpy_kj_per_mol": 394.4}
{"substituent": "acetyl", "molecule": "CSCC(O)CC(C)=O", "product": "CS[CH]C(O)CC(C)=O + [H]", "bond_dissociation_enthalpy_kj_per_mol": 394.6}
{"substituent": "hydroxy", "molecule": "CSCC(O)CO", "product": "CS[CH]C(O)CO + [H]", "bond_dissociation_enthalpy_kj_per_mol": 394.9}
{"substituent": "carboxy", "molecule": "CSCC(O)CC(=O)O", "product": "CS[CH]C(O)CC(=O)O + [H]", "bond_dissociation_enthalpy_kj_per_mol": 395.7}
{"substituent": "aminomethyl", "molecule": "CSCC(O)CCN", "product": "CS[CH]C(O)CCN + [H]", "bond_dissociation_enthalpy_kj_per_mol": 395.8}
{"substituent": "carbamoyl", "molecule": "CSCC(O)CC(N)=O", "product": "CS[CH]C(O)CC(N)=O + [H]", "bond_dissociation_enthalpy_kj_per_mol": 395.8}
{"substituent": "vinyl", "molecule": "C=CCC(O)CSC", "product": "C=CCC(O)[CH]SC + [H]", "bond_dissociation_enthalpy_kj_per_mol": 395.9}
{"substituent": "H", "molecule": "CSCC(C)O", "product": "CS[CH]C(C)O + [H]", "bond_dissociation_enthalpy_kj_per_mol": 396.0}
{"substituent": "cyano", "molecule": "CSCC(O)CC#N", "product": "CS[CH]C(O)CC#N + [H]", "bond_dissociation_enthalpy_kj_per_mol": 396.7}
{"substituent": "benzyl", "molecule": "CSCC(O)CCc1ccccc1", "product": "CS[CH]C(O)CCc1ccccc1 + [H]", "bond_dissociation_enthalpy_kj_per_mol": 397.0}
{"substituent": "tert-butyl", "molecule": "CSCC(O)CC(C)(C)C", "product": "CS[CH]C(O)CC(C)(C)C + [H]", "bond_dissociation_enthalpy_kj_per_mol": 397.1}
{"substituent": "phenyl", "molecule": "CSCC(O)Cc1ccccc1", "product": "CS[CH]C(O)Cc1ccccc1 + [H]", "bond_dissociation_enthalpy_kj_per_mol": 397.4}
{"substituent": "ethynyl", "molecule": "C#CCC(O)CSC", "product": "C#CCC(O)[CH]SC + [H]", "bond_dissociation_enthalpy_kj_per_mol": 397.9}
{"substituent": "cyclopropyl", "molecule": "CSCC(O)CC1CC1", "product": "CS[CH]C(O)CC1CC1 + [H]", "bond_dissociation_enthalpy_kj_per_mol": 398.4}
{"substituent": "mercapto", "molecule": "CSCC(O)CS", "product": "CS[CH]C(O)CS + [H]", "bond_dissociation_enthalpy_kj_per_mol": 398.9}
{"substituent": "trifluoromethyl", "molecule": "CSCC(O)CC(F)(F)F", "product": "CS[CH]C(O)CC(F)(F)F + [H]", "bond_dissociation_enthalpy_kj_per_mol": 399.1}
{"substituent": "methyl", "molecule": "CCC(O)CSC", "product": "CCC(O)[CH]SC + [H]", "bond_dissociation_enthalpy_kj_per_mol": 399.5}
{"substituent": "ethyl", "molecule": "CCCC(O)CSC", "product": "CCCC(O)[CH]SC + [H]", "bond_dissociation_enthalpy_kj_per_mol": 399.5}
{"substituent": "methylsulfonyl", "molecule": "CSCC(O)CS(C)(=O)=O", "product": "CS[CH]C(O)CS(C)(=O)=O + [H]", "bond_dissociation_enthalpy_kj_per_mol": 399.8}
{"substituent": "isopropyl", "molecule": "CSCC(O)CC(C)C", "product": "CS[CH]C(O)CC(C)C + [H]", "bond_dissociation_enthalpy_kj_per_mol": 400.5}

{"substituent": "methoxycarbonyl", "molecule": "COC(=O)C(NC(=O)c1ccccc1)OC(C)=O", "product": "COC(=O)C(NC(=O)c1cc[c]cc1)OC(C)=O + [H]", "bond_dissociation_enthalpy_kj_per_mol": 469.7}
{"substituent": "acetamido", "molecule": "CC(=O)NC(NC(=O)c1ccccc1)OC(C)=O", "product": "CC(=O)NC(NC(=O)c1cc[c]cc1)OC(C)=O + [H]", "bond_dissociation_enthalpy_kj_per_mol": 470.9}
{"substituent": "cyclopropyl", "molecule": "CC(=O)OC(NC(=O)c1ccccc1)C1CC1", "product": "CC(=O)OC(NC(=O)c1cc[c]cc1)C1CC1 + [H]", "bond_dissociation_enthalpy_kj_per_mol": 471.3}
{"substituent": "ethyl", "molecule": "CCC(NC(=O)c1ccccc1)OC(C)=O", "product": "CCC(NC(=O)c1cc[c]cc1)OC(C)=O + [H]", "bond_dissociation_enthalpy_kj_per_mol": 471.4}
{"substituent": "isopropyl", "molecule": "CC(=O)OC(NC(=O)c1ccccc1)C(C)C", "product": "CC(=O)OC(NC(=O)c1cc[c]cc1)C(C)C + [H]", "bond_dissociation_enthalpy_kj_per_mol": 472.1}
{"substituent": "aminomethyl", "molecule": "CC(=O)OC(CN)NC(=O)c1ccccc1", "product": "CC(=O)OC(CN)NC(=O)c1cc[c]cc1 + [H]", "bond_dissociation_enthalpy_kj_per_mol": 472.2}
{"substituent": "methyl", "molecule": "CC(=O)OC(C)NC(=O)c1ccccc1", "product": "CC(=O)OC(C)NC(=O)c1cc[c]cc1 + [H]", "bond_dissociation_enthalpy_kj_per_mol": 472.2}
{"substituent": "dimethylamino", "molecule": "CC(=O)OC(NC(=O)c1ccccc1)N(C)C", "product": "CC(=O)OC(NC(=O)c1cc[c]cc1)N(C)C + [H]", "bond_dissociation_enthalpy_kj_per_mol": 472.2}
{"substituent": "methylthio", "molecule": "CSC(NC(=O)c1ccccc1)OC(C)=O", "product": "CSC(NC(=O)c1cc[c]cc1)OC(C)=O + [H]", "bond_dissociation_enthalpy_kj_per_mol": 472.2}
{"substituent": "vinyl", "molecule": "C=CC(NC(=O)c1ccccc1)OC(C)=O", "product": "C=CC(NC(=O)c1cc[c]cc1)OC(C)=O + [H]", "bond_dissociation_enthalpy_kj_per_mol": 472.3}
{"substituent": "ethynyl", "molecule": "C#CC(NC(=O)c1ccccc1)OC(C)=O", "product": "C#CC(NC(=O)c1cc[c]cc1)OC(C)=O + [H]", "bond_dissociation_enthalpy_kj_per_mol": 472.3}
{"substituent": "hydroxymethyl", "molecule": "CC(=O)OC(CO)NC(=O)c1ccccc1", "product": "CC(=O)OC(CO)NC(=O)c1cc[c]cc1 + [H]", "bond_dissociation_enthalpy_kj_per_mol": 472.3}
{"substituent": "tert-butyl", "molecule": "CC(=O)OC(NC(=O)c1ccccc1)C(C)(C)C", "product": "CC(=O)OC(NC(=O)c1cc[c]cc1)C(C)(C)C + [H]", "bond_dissociation_enthalpy_kj_per_mol": 472.3}
{"substituent": "carbamoyl", "molecule": "CC(=O)OC(NC(=O)c1ccccc1)C(N)=O", "product": "CC(=O)OC(NC(=O)c1cc[c]cc1)C(N)=O + [H]", "bond_dissociation_enthalpy_kj_per_mol": 472.4}
{"substituent": "H", "molecule": "CC(=O)OCNC(=O)c1ccccc1", "product": "CC(=O)OCNC(=O)c1cc[c]cc1 + [H]", "bond_dissociation_enthalpy_kj_per_mol": 472.4}
{"substituent": "acetyl", "molecule": "CC(=O)OC(NC(=O)c1ccccc1)C(C)=O", "product": "CC(=O)OC(NC(=O)c1cc[c]cc1)C(C)=O + [H]", "bond_dissociation_enthalpy_kj_per_mol": 472.4}
{"substituent": "amino", "molecule": "CC(=O)OC(N)NC(=O)c1ccccc1", "product": "CC(=O)OC(N)NC(=O)c1cc[c]cc1 + [H]", "bond_dissociation_enthalpy_kj_per_mol": 472.4}
{"substituent": "acetoxy", "molecule": "CC(=O)OC(NC(=O)c1ccccc1)OC(C)=O", "product": "CC(=O)OC(NC(=O)c1cc[c]cc1)OC(C)=O + [H]", "bond_dissociation_enthalpy_kj_per_mol": 472.4}
{"substituent": "mercapto", "molecule": "CC(=O)OC(S)NC(=O)c1ccccc1", "product": "CC(=O)OC(S)NC(=O)c1cc[c]cc1 + [H]", "bond_dissociation_enthalpy_kj_per_mol": 472.5}
{"substituent": "formyl", "molecule": "CC(=O)OC(C=O)NC(=O)c1ccccc1", "product": "CC(=O)OC(C=O)NC(=O)c1cc[c]cc1 + [H]", "bond_dissociation_enthalpy_kj_per_mol": 472.6}
{"substituent": "carboxy", "molecule": "CC(=O)OC(NC(=O)c1ccccc1)C(=O)O", "product": "CC(=O)OC(NC(=O)c1cc[c]cc1)C(=O)O + [H]", "bond_dissociation_enthalpy_kj_per_mol": 472.6}
{"substituent": "methylsulfonyl", "molecule": "CC(=O)OC(NC(=O)c1ccccc1)S(C)(=O)=O", "product": "CC(=O)OC(NC(=O)c1cc[c]cc1)S(C)(=O)=O + [H]", "bond_dissociation_enthalpy_kj_per_mol": 472.6}
{"substituent": "fluoro", "molecule": "CC(=O)OC(F)NC(=O)c1ccccc1", "product": "CC(=O)OC(F)NC(=O)c1cc[c]cc1 + [H]", "bond_dissociation_enthalpy_kj_per_mol": 472.6}
{"substituent": "hydroxy", "molecule": "CC(=O)OC(O)NC(=O)c1ccccc1", "product": "CC(=O)OC(O)NC(=O)c1cc[c]cc1 + [H]", "bond_dissociation_enthalpy_kj_per_mol": 472.6}
{"substituent": "chloro", "molecule": "CC(=O)OC(Cl)NC(=O)c1ccccc1", "product": "CC(=O)OC(Cl)NC(=O)c1cc[c]cc1 + [H]", "bond_dissociation_enthalpy_kj_per_mol": 472.6}
{"substituent": "bromo", "molecule": "CC(=O)OC(Br)NC(=O)c1ccccc1", "product": "CC(=O)OC(Br)NC(=O)c1cc[c]cc1 + [H]", "bond_dissociation_enthalpy_kj_per_mol": 472.7}
{"substituent": "methoxy", "molecule": "COC(NC(=O)c1ccccc1)OC(C)=O", "product": "COC(NC(=O)c1cc[c]cc1)OC(C)=O + [H]", "bond_dissociation_enthalpy_kj_per_mol": 472.7}
{"substituent": "cyano", "molecule": "CC(=O)OC(C#N)NC(=O)c1ccccc1", "product": "CC(=O)OC(C#N)NC(=O)c1cc[c]cc1 + [H]", "bond_dissociation_enthalpy_kj_per_mol": 472.9}
{"substituent": "nitro", "molecule": "CC(=O)OC(NC(=O)c1ccccc1)[N+](=O)[O-]", "product": "CC(=O)OC(NC(=O)c1cc[c]cc1)[N+](=O)[O-] + [H]", "bond_dissociation_enthalpy_kj_per_mol": 473.0}
{"substituent": "trifluoromethyl", "molecule": "CC(=O)OC(NC(=O)c1ccccc1)C(F)(F)F", "product": "CC(=O)OC(NC(=O)c1cc[c]cc1)C(F)(F)F + [H]", "bond_dissociation_enthalpy_kj_per_mol": 473.1}

**Deprotonation enthalpy**

{"substituent": "formyl", "molecule": "NCOC(=O)C(N)C=O", "product": "NCOC(=O)[C-](N)C=O", "deprotonation_enthalpy_kj_per_mol": 1413.4}
{"substituent": "cyano", "molecule": "N#CC(N)C(=O)OCN", "product": "N#C[C-](N)C(=O)OCN", "deprotonation_enthalpy_kj_per_mol": 1413.5}
{"substituent": "nitro", "molecule": "NCOC(=O)C(N)[N+](=O)[O-]", "product": "NCOC(=O)[C-](N)[N+](=O)[O-]", "deprotonation_enthalpy_kj_per_mol": 1415.4}
{"substituent": "acetyl", "molecule": "CC(=O)C(N)C(=O)OCN", "product": "CC(=O)[C-](N)C(=O)OCN", "deprotonation_enthalpy_kj_per_mol": 1433.1}
{"substituent": "carboxy", "molecule": "NCOC(=O)C(N)C(=O)O", "product": "NCOC(=O)[C-](N)C(=O)O", "deprotonation_enthalpy_kj_per_mol": 1433.5}
{"substituent": "carbamoyl", "molecule": "NCOC(=O)C(N)C(N)=O", "product": "NCOC(=O)[C-](N)C(N)=O", "deprotonation_enthalpy_kj_per_mol": 1446.1}
{"substituent": "methylsulfonyl", "molecule": "CS(=O)(=O)C(N)C(=O)OCN", "product": "CS(=O)(=O)[C-](N)C(=O)OCN", "deprotonation_enthalpy_kj_per_mol": 1447.4}
{"substituent": "methoxycarbonyl", "molecule": "COC(=O)C(N)C(=O)OCN", "product": "COC(=O)[C-](N)C(=O)OCN", "deprotonation_enthalpy_kj_per_mol": 1451.9}
{"substituent": "phenyl", "molecule": "NCOC(=O)C(N)c1ccccc1", "product": "NCOC(=O)[C-](N)c1ccccc1", "deprotonation_enthalpy_kj_per_mol": 1473.2}
{"substituent": "ethynyl", "molecule": "C#CC(N)C(=O)OCN", "product": "C#C[C-](N)C(=O)OCN", "deprotonation_enthalpy_kj_per_mol": 1474.0}
{"substituent": "vinyl", "molecule": "C=CC(N)C(=O)OCN", "product": "C=C[C-](N)C(=O)OCN", "deprotonation_enthalpy_kj_per_mol": 1478.4}
{"substituent": "trifluoromethyl", "molecule": "NCOC(=O)C(N)C(F)(F)F", "product": "NCOC(=O)[C-](N)C(F)(F)F", "deprotonation_enthalpy_kj_per_mol": 1480.4}
{"substituent": "acetamido", "molecule": "CC(=O)NC(N)C(=O)OCN", "product": "CC(=O)N[C-](N)C(=O)OCN", "deprotonation_enthalpy_kj_per_mol": 1494.7}
{"substituent": "methylthio", "molecule": "CSC(N)C(=O)OCN", "product": "CS[C-](N)C(=O)OCN", "deprotonation_enthalpy_kj_per_mol": 1514.5}
{"substituent": "mercapto", "molecule": "NCOC(=O)C(N)S", "product": "NCOC(=O)[C-](N)S", "deprotonation_enthalpy_kj_per_mol": 1515.2}
{"substituent": "benzyl", "molecule": "NCOC(=O)C(N)Cc1ccccc1", "product": "NCOC(=O)[C-](N)Cc1ccccc1", "deprotonation_enthalpy_kj_per_mol": 1516.5}
{"substituent": "hydroxymethyl", "molecule": "NCOC(=O)C(N)CO", "product": "NCOC(=O)[C-](N)CO", "deprotonation_enthalpy_kj_per_mol": 1529.3}
{"substituent": "acetoxy", "molecule": "CC(=O)OC(N)C(=O)OCN", "product": "CC(=O)O[C-](N)C(=O)OCN", "deprotonation_enthalpy_kj_per_mol": 1529.4}
{"substituent": "bromo", "molecule": "NCOC(=O)C(N)Br", "product": "NCOC(=O)[C-](N)Br", "deprotonation_enthalpy_kj_per_mol": 1534.1}
{"substituent": "chloro", "molecule": "NCOC(=O)C(N)Cl", "product": "NCOC(=O)[C-](N)Cl", "deprotonation_enthalpy_kj_per_mol": 1535.3}
{"substituent": "aminomethyl", "molecule": "NCOC(=O)C(N)CN", "product": "NCOC(=O)[C-](N)CN", "deprotonation_enthalpy_kj_per_mol": 1536.0}
{"substituent": "cyclopropyl", "molecule": "NCOC(=O)C(N)C1CC1", "product": "NCOC(=O)[C-](N)C1CC1", "deprotonation_enthalpy_kj_per_mol": 1542.6}
{"substituent": "methyl", "molecule": "CC(N)C(=O)OCN", "product": "C[C-](N)C(=O)OCN", "deprotonation_enthalpy_kj_per_mol": 1544.1}
{"substituent": "amino", "molecule": "NCOC(=O)C(N)N", "product": "NCOC(=O)[C-](N)N", "deprotonation_enthalpy_kj_per_mol": 1546.6}
{"substituent": "H", "molecule": "NCOC(=O)CN", "product": "N[CH-]C(=O)OCN", "deprotonation_enthalpy_kj_per_mol": 1552.2}
{"substituent": "isopropyl", "molecule": "CC(C)C(N)C(=O)OCN", "product": "CC(C)[C-](N)C(=O)OCN", "deprotonation_enthalpy_kj_per_mol": 1553.3}
{"substituent": "ethyl", "molecule": "CCC(N)C(=O)OCN", "product": "CC[C-](N)C(=O)OCN", "deprotonation_enthalpy_kj_per_mol": 1556.6}
{"substituent": "hydroxy", "molecule": "NCOC(=O)C(N)O", "product": "NCOC(=O)[C-](N)O", "deprotonation_enthalpy_kj_per_mol": 1560.9}
{"substituent": "methoxy", "molecule": "COC(N)C(=O)OCN", "product": "CO[C-](N)C(=O)OCN", "deprotonation_enthalpy_kj_per_mol": 1561.1}
{"substituent": "dimethylamino", "molecule": "CN(C)C(N)C(=O)OCN", "product": "CN(C)[C-](N)C(=O)OCN", "deprotonation_enthalpy_kj_per_mol": 1563.7}
{"substituent": "fluoro", "molecule": "NCOC(=O)C(N)F", "product": "NCOC(=O)[C-](N)F", "deprotonation_enthalpy_kj_per_mol": 1569.1}
{"substituent": "tert-butyl", "molecule": "CC(C)(C)C(N)C(=O)OCN", "product": "CC(C)(C)[C-](N)C(=O)OCN", "deprotonation_enthalpy_kj_per_mol": 1577.8}